Computed conformers of N=C(CC(F)(F)F)OCCl (gas phase, atoms numbered as in the SMILES, hydrogens last, ±0.4 kJ/mol)

conformer: shape | energy above the lowest (kJ/mol)
1: N1-C2-C3-C4 -69°; C2-C3-C4-F5 -57°; N1-C2-O8-C9 1°; C2-O8-C9-Cl10 -178° | 0.0
2: N1-C2-C3-C4 -78°; C2-C3-C4-F5 -58°; N1-C2-O8-C9 2°; C2-O8-C9-Cl10 -180° | 0.1
3: N1-C2-C3-C4 -88°; C2-C3-C4-F5 -60°; N1-C2-O8-C9 -169°; C2-O8-C9-Cl10 71° | 25.5

15
N=C(CC(F)(F)F)OCCl conformer 1, 0.0 kJ/mol
N -1.317 -0.818 0.398
C -0.224 -0.181 0.390
C -0.004 1.300 0.213
C -0.335 1.757 -1.185
F 0.367 1.095 -2.105
F -0.069 3.057 -1.329
F -1.632 1.583 -1.471
O 0.955 -0.815 0.550
C 0.840 -2.220 0.693
Cl 2.467 -2.845 0.934
H -2.102 -0.193 0.255
H -0.638 1.858 0.898
H 1.036 1.547 0.406
H 0.422 -2.659 -0.206
H 0.235 -2.467 1.558

15
N=C(CC(F)(F)F)OCCl conformer 2, 0.1 kJ/mol
N -1.238 -0.319 -1.047
C -0.122 -0.047 -0.515
C 0.884 -0.998 0.079
C 0.478 -1.455 1.458
F 0.308 -0.431 2.294
F -0.668 -2.146 1.432
F 1.413 -2.255 1.979
O 0.310 1.225 -0.408
C -0.605 2.189 -0.898
Cl 0.144 3.765 -0.674
H -1.411 -1.318 -1.033
H 1.853 -0.513 0.163
H 0.978 -1.884 -0.544
H -1.531 2.154 -0.333
H -0.794 2.034 -1.954

15
N=C(CC(F)(F)F)OCCl conformer 3, 25.5 kJ/mol
N -2.056 -0.876 0.543
C -0.871 -0.649 0.176
C 0.080 0.327 0.833
C -0.054 1.724 0.274
F 0.198 1.762 -1.042
F 0.808 2.551 0.869
F -1.279 2.218 0.458
O -0.465 -1.323 -0.942
C 0.870 -1.338 -1.316
Cl 1.873 -2.339 -0.216
H -2.291 -0.308 1.349
H -0.163 0.384 1.892
H 1.122 0.029 0.752
H 1.320 -0.352 -1.343
H 0.908 -1.810 -2.288